Relaxed molecules: computed positions (Å); atoms in no particular order

{"atoms": ["H", "H", "C", "H", "N", "C", "N", "H", "H", "H", "C", "H", "O", "C", "C", "H", "C", "F", "H"],
 "positions": [[0.64, 2.148, 0.382], [-1.911, 1.553, -0.743], [-2.649, -0.445, -1.01], [-1.923, -1.982, -0.123], [1.248, -1.019, 0.286], [-1.884, 0.6, -0.211], [-0.066, -1.047, 0.007], [-3.65, -0.076, -1.223], [3.306, 1.582, 0.846], [-2.141, -0.617, -1.965], [1.719, 0.235, 0.46], [-2.391, 0.75, 0.744], [-2.812, -1.657, -0.303], [3.141, 0.51, 0.776], [-0.455, 0.226, 0.032], [3.447, 0.035, 1.708], [0.639, 1.075, 0.309], [3.966, 0.004, -0.224], [1.777, -1.871, 0.251]]}

Bonds of each atom but hydrogen, with their lengths:
C3: C6 1.522, H8 1.088, H10 1.095, O13 1.413
N5: N7 1.344, C11 1.351, H19 1.003
C6: H2 1.092, C3 1.522, H12 1.092, C15 1.497
N7: N5 1.344, C15 1.331
C11: N5 1.351, C14 1.482, C17 1.377
O13: C3 1.413, H4 0.964
C14: H9 1.087, C11 1.482, H16 1.090, F18 1.392
C15: C6 1.497, N7 1.331, C17 1.412
C17: H1 1.075, C11 1.377, C15 1.412
F18: C14 1.392

Aromatic bonds: N5:N7, N5:C11, N7:C15, C11:C17, C15:C17

SMILES: OCCc1cc(CF)[nH]n1

Atoms in the order of the SMILES: O13, C3, C6, C15, C17, C11, C14, F18, N5, N7

{"atoms": ["O", "C", "H", "H", "H", "C", "C", "O", "H", "H", "H", "H", "H", "C", "H", "H", "C", "C", "H", "O", "C", "C", "C", "H", "C", "H", "H"],
 "positions": [[0.68, 2.663, 2.585], [-2.589, 0.0, 1.013], [0.244, -3.638, 0.528], [-1.122, -2.672, -0.082], [-0.187, 0.498, 1.903], [1.417, -0.796, -3.033], [-1.796, 0.979, 0.585], [-0.76, 3.571, 1.129], [0.552, 1.744, -0.776], [-2.261, -0.695, 1.775], [2.638, -0.471, -1.359], [-0.431, -0.471, -1.226], [-2.144, 1.679, -0.166], [0.654, 0.961, -0.022], [1.646, 1.049, 0.422], [0.769, 3.598, 2.806], [-0.218, 2.597, 1.582], [0.647, -1.556, 0.263], [-3.589, -0.125, 0.623], [1.282, -1.453, 1.29], [-0.044, -2.83, -0.137], [0.532, -0.392, -0.718], [1.625, -0.556, -1.738], [2.241, -0.902, -3.722], [-0.399, 1.182, 1.084], [0.196, -3.081, -1.17], [0.415, -0.881, -3.433]]}

Bonds of each atom but hydrogen, with their lengths:
O1: H16 0.965, C17 1.348
C2: C7 1.331, H10 1.082, H19 1.081
C6: C23 1.333, H24 1.079, H27 1.082
C7: C2 1.331, H13 1.084, C25 1.497
O8: C17 1.203
C14: H9 1.092, H15 1.090, C22 1.526, C25 1.543
C17: O1 1.348, O8 1.203, C25 1.511
C18: O20 1.212, C21 1.504, C22 1.527
O20: C18 1.212
C21: H3 1.085, H4 1.091, C18 1.504, H26 1.090
C22: H12 1.092, C14 1.526, C18 1.527, C23 1.504
C23: C6 1.333, H11 1.085, C22 1.504
C25: H5 1.088, C7 1.497, C14 1.543, C17 1.511

Double bonds: C2=C7, C6=C23, O8=C17, C18=O20

SMILES: C=C[C@H](C[C@H](C=C)C(=O)O)C(C)=O

Atoms in the order of the SMILES: C6, C23, C22, C14, C25, C7, C2, C17, O8, O1, C18, C21, O20

{"atoms": ["C", "H", "C", "C", "H", "C", "H", "H", "H", "H", "H", "H", "H", "N", "N", "H", "N", "O", "H", "H", "C", "H"],
 "positions": [[-0.327, -0.307, -0.714], [1.432, -0.077, 1.583], [0.968, -0.996, -0.288], [1.147, -1.067, 1.232], [-1.159, -0.979, -0.496], [0.41, 1.954, -0.393], [0.2, 2.875, 0.147], [0.374, 2.166, -1.472], [1.841, -0.548, -0.768], [1.418, 1.635, -0.139], [-2.083, 2.338, 0.27], [-2.631, 0.673, 0.045], [1.986, -1.733, 1.443], [-0.001, -1.508, 1.999], [0.849, -2.391, -0.786], [-2.067, 1.614, -1.351], [-0.558, 0.94, -0.007], [1.503, -2.612, -1.778], [-0.749, -0.835, 1.9], [-0.308, -0.159, -1.806], [-1.905, 1.416, -0.281], [-0.337, -2.401, 1.662]]}

Bonds of each atom but hydrogen, with their lengths:
C1: C3 1.527, H5 1.091, N17 1.452, H20 1.102
C3: C1 1.527, C4 1.532, H9 1.092, N15 1.486
C4: H2 1.088, C3 1.532, H13 1.092, N14 1.449
C6: H7 1.088, H8 1.100, H10 1.087, N17 1.454
N14: C4 1.449, H19 1.011, H22 1.012
N15: C3 1.486, O18 1.209
N17: C1 1.452, C6 1.454, C21 1.455
O18: N15 1.209
C21: H11 1.089, H12 1.089, H16 1.100, N17 1.455

Double bond: N15=O18

SMILES: CN(C)C[C@@H](CN)N=O

Atoms in the order of the SMILES: C6, N17, C21, C1, C3, C4, N14, N15, O18

{"atoms": ["H", "H", "H", "H", "P", "C", "H", "C", "H", "H", "H", "C", "H", "C", "S", "C", "H", "H", "C", "H", "H", "O"],
 "positions": [[1.089, 3.65, -1.648], [-3.146, -0.842, 0.326], [1.204, 2.145, 0.316], [-2.205, -0.699, -1.158], [-1.005, -1.929, 0.562], [0.626, -1.269, -0.072], [-1.841, 0.358, 0.222], [0.886, 1.229, -0.168], [0.527, -1.203, -1.163], [-0.851, -0.361, 2.455], [1.331, -3.075, 0.101], [1.144, 2.815, -2.342], [1.46, 0.052, 1.454], [-2.149, -0.646, -0.071], [0.15, 1.436, -1.743], [1.026, 0.056, 0.462], [0.719, 3.118, -3.296], [2.178, 2.514, -2.486], [-0.922, -1.441, 2.328], [-1.819, -1.8, 2.832], [-0.06, -1.919, 2.793], [1.654, -2.191, 0.295]]}

Bonds of each atom but hydrogen, with their lengths:
P5: C6 1.870, C14 1.832, C19 1.834
C6: P5 1.870, H9 1.097, C16 1.484, O22 1.429
C8: H3 1.084, S15 1.751, C16 1.339
C12: H1 1.087, S15 1.802, H17 1.087, H18 1.087
C14: H2 1.091, H4 1.090, P5 1.832, H7 1.090
S15: C8 1.751, C12 1.802
C16: C6 1.484, C8 1.339, H13 1.083
C19: P5 1.834, H10 1.090, H20 1.090, H21 1.090
O22: C6 1.429, H11 0.961

Double bond: C8=C16

SMILES: CS/C=C\[C@@H](O)P(C)C

Atoms in the order of the SMILES: C12, S15, C8, C16, C6, O22, P5, C14, C19